## Calculated reaction enthalpies from bond strengths (gas phase, 298.15 K, bond dissociation enthalpies in kcal/mol, from a machine-learned potential, ±0.6 kcal/mol)

CC(=O)Nc1ccncc1C(C)=O + methane (C) → ethane (CC) + CC(=O)Nc1ccncc1C=O: ΔH 8.3 kcal/mol
  broken: C-C in CC(=O)Nc1ccncc1C(C)=O 86.2, C-H in methane (C) 104.7
  formed: C-C in ethane (CC) 90.0, C-H in CC(=O)Nc1ccncc1C=O 92.6

CC(=O)Nc1ccncc1C1CC1 + methane (C) → N-methylacetamide (CNC(C)=O) + 3-cyclopropylpyridine (c1cncc(C2CC2)c1): ΔH 9.4 kcal/mol
  broken: N-C in CC(=O)Nc1ccncc1C1CC1 110.4, C-H in methane (C) 104.7
  formed: N-C in N-methylacetamide (CNC(C)=O) 94.3, C-H in 3-cyclopropylpyridine (c1cncc(C2CC2)c1) 111.4